# Computed enthalpies of isomers (gas phase, 298.15 K)

## C4H4BrF3 (±0.18 kcal/mol)

{"isomer": "C/C(Br)=C/C(F)(F)F", "enthalpy_above_the_lowest_of_these_kcal_per_mol": 0.7}
{"isomer": "C/C(Br)=C\\C(F)(F)F", "enthalpy_above_the_lowest_of_these_kcal_per_mol": 0.0}

## C10H13NO2 (±0.6 kcal/mol)

{"isomer": "C#C[C@H]1CCC(=O)[C@H](NC(C)=O)C1", "enthalpy_above_the_lowest_of_these_kcal_per_mol": 15.7}
{"isomer": "CC(=O)CNc1cccc(CO)c1", "enthalpy_above_the_lowest_of_these_kcal_per_mol": 0.0}

## C12H9F3N4O2 (±0.3 kcal/mol)

{"isomer": "O=C(c1ncn[nH]1)[C@H](c1cccc(/C=N\\O)c1)C(F)(F)F", "enthalpy_above_the_lowest_of_these_kcal_per_mol": 2.3}
{"isomer": "O=C(c1ncn[nH]1)[C@H](c1cccc(/C=N/O)c1)C(F)(F)F", "enthalpy_above_the_lowest_of_these_kcal_per_mol": 0.0}

## C11H12BrNOS (±0.2 kcal/mol)

{"isomer": "C[S@](=O)[C@@H](Br)CCc1ccc(C#N)cc1", "enthalpy_above_the_lowest_of_these_kcal_per_mol": 0.8}
{"isomer": "C[S@](=O)[C@H](Br)CCc1ccc(C#N)cc1", "enthalpy_above_the_lowest_of_these_kcal_per_mol": 0.0}